Calculated enthalpies of isomers (gas phase, 298.15 K)

**C12H18N2OS (±0.011 eV)**

| isomer | enthalpy above the lowest of these (eV) |
| --- | --- |
| CS[C@@H]1CC[C@@H](N(C)c2ccccn2)OC1 | 0.000 |
| CS[C@@H]1CC[C@H](N(C)c2ccccn2)OC1 | 0.223 |

**C7H7BrFN3O (±0.01 eV)**

| isomer | enthalpy above the lowest of these (eV) |
| --- | --- |
| O/N=C(\Br)NNc1cccc(F)c1 | 0.000 |
| O/N=C(/Br)NNc1cccc(F)c1 | 0.021 |

**C16H16N4O3 (±0.04 eV)**

| isomer | enthalpy above the lowest of these (eV) |
| --- | --- |
| O=C(c1c[nH]nn1)c1ccccc1COCCCc1cocn1 | 1.392 |
| CCc1cc(NCO)ccc1NC(=O)c1onc2cnccc12 | 1.042 |
| CNc1cc(NC(=O)C2CC2)cc(C(=O)Oc2cnccn2)c1 | 0.000 |

**C12H14O (±0.01 eV)**

| isomer | enthalpy above the lowest of these (eV) |
| --- | --- |
| OC/C=C(\c1ccccc1)C1CC1 | 0.001 |
| OC/C=C(/c1ccccc1)C1CC1 | 0.000 |

**C13H18N4O2S (±0.013 eV)**

| isomer | enthalpy above the lowest of these (eV) |
| --- | --- |
| O=Cn1cncc1C(=O)NCN1CS[C@@H]2CCC[C@@H]2C1 | 0.046 |
| O=Cn1cncc1C(=O)NCN1CS[C@@H]2CCC[C@H]2C1 | 0.000 |

**C6H9BrOS (±0.008 eV)**

| isomer | enthalpy above the lowest of these (eV) |
| --- | --- |
| CSCC(=O)/C=C\CBr | 0.057 |
| CSCC(=O)/C=C/CBr | 0.000 |

**C4H4FN (±0.013 eV)**

| isomer | enthalpy above the lowest of these (eV) |
| --- | --- |
| C/C(C#N)=C\F | 0.294 |
| Fc1cc[nH]c1 | 0.000 |
| C#C[C@@H]1C[N@@]1F | 4.280 |
| N#CC/C=C\F | 0.441 |

**C8H12N2O2S (±0.01 eV)**

| isomer | enthalpy above the lowest of these (eV) |
| --- | --- |
| C=C[C@@H](CC#N)N/C=C/S(C)(=O)=O | 0.058 |
| C=C[C@@H](CC#N)N/C=C\S(C)(=O)=O | 0.000 |